# Computed bonds broken and formed (gas phase, 298.15 K, bond dissociation enthalpies in kcal/mol, machine-learned potential, ±0.5 kcal/mol)

CSCCCCC(C)C + O -> CSCCCCC(C)O + C
Broken: C-C in CSCCCCC(C)C 87.8, O-H in O 118.6
Formed: C-O in CSCCCCC(C)O 95.1, C-H in C 104.7
ΔH = 206.4 - 199.8 = 6.6 kcal/mol